Reaction thermochemistry, calculated (gas phase, 298.15 K, machine-learned potential, ±0.6 kcal/mol)

reaction	type	ΔH (kcal/mol)
c1nc2c(s1)SCCC2 + nitric acid, O[N+](=O)[O-] ⇌ O=[N+]([O-])c1nc2c(s1)SCCC2 + water, O	nitration of the aromatic ring with nitric acid	-24.8
c1nc2c(s1)SCCC2 + chlorine, ClCl ⇌ Clc1nc2c(s1)SCCC2 + hydrogen chloride, Cl	chlorination of the aromatic ring	-27.0
c1nc2c(s1)SCCC2 + chlorine, ClCl ⇌ ClC1CSc2scnc2C1 + hydrogen chloride, Cl	chlorination of a saturated carbon	-30.4
c1nc2c(s1)SCCC2 + hydrogen peroxide, OO ⇌ O=S1CCCc2ncsc21 + water, O	oxidation of the sulfur atom with hydrogen peroxide	-49.4
c1nc2c(s1)SCCC2 + chlorine, ClCl ⇌ ClC1CCc2ncsc2S1 + hydrogen chloride, Cl	chlorination of a saturated carbon	-28.6